Calculated reaction energies (gas phase, 298.15 K, ±0.7 kcal/mol)

reaction,type,reaction enthalpy (kcal/mol),ΔG (kcal/mol)
C#Cc1cccc([N+](=O)[O-])c1C(C)C + water (O) -> C#Cc1ccccc1C(C)C + nitric acid (O[N+](=O)[O-]),reverse of the nitration of the aromatic ring with nitric acid,24.8,23.1
C#Cc1cc(Cl)ccc1C(C)C + hydrogen chloride (Cl) -> C#Cc1ccccc1C(C)C + chlorine (ClCl),reverse of the chlorination of the aromatic ring,29.1,28.6
C#Cc1ccc([N+](=O)[O-])cc1C(C)C + water (O) -> C#Cc1ccccc1C(C)C + nitric acid (O[N+](=O)[O-]),reverse of the nitration of the aromatic ring with nitric acid,30.6,29.2
C=Cc1ccccc1C(C)C -> C#Cc1ccccc1C(C)C + hydrogen ([H][H]),reverse of the hydrogenation of the C#C bond to C=C,38.7,29.6
C#Cc1ccccc1C(C)(C)Cl + hydrogen chloride (Cl) -> C#Cc1ccccc1C(C)C + chlorine (ClCl),reverse of the chlorination of a saturated carbon,28.8,27.4
C#Cc1ccc(Cl)cc1C(C)C + hydrogen chloride (Cl) -> C#Cc1ccccc1C(C)C + chlorine (ClCl),reverse of the chlorination of the aromatic ring,29.6,29.1
acetylene (C#C) + Cc1ccccc1C(C)C -> C#Cc1ccccc1C(C)C + methane (C),reverse of the exchange of groups with methane,-9.5,-9.5
C#Cc1ccccc1C(C)CCl + hydrogen chloride (Cl) -> C#Cc1ccccc1C(C)C + chlorine (ClCl),reverse of the chlorination of a saturated carbon,29.3,28.4
NCC1CCCCOC1Cl + hydrogen chloride (Cl) -> NCC1CCCCOC1 + chlorine (ClCl),reverse of the chlorination of a saturated carbon,32.8,32.3
CC1CCCCOC1 + methylamine (CN) -> NCC1CCCCOC1 + methane (C),reverse of the exchange of groups with methane,-4.0,-2.0
NCC1COCCCC1Cl + hydrogen chloride (Cl) -> NCC1CCCCOC1 + chlorine (ClCl),reverse of the chlorination of a saturated carbon,32.1,31.3